## Conformers, calculated (isolated molecules, atoms numbered as in the SMILES, hydrogens last, ±0.4 kJ/mol)

### C[S@@](=O)COC(=S)CC(F)F

conformer: shape, relative energy (kJ/mol)
- 1: C1-S2-C4-O5 62°; S2-C4-O5-C6 83°; C4-O5-C6-S7 2°; O5-C6-C8-C9 99°; C6-C8-C9-F10 -62°, 0.0
- 2: C1-S2-C4-O5 164°; S2-C4-O5-C6 -83°; C4-O5-C6-S7 0°; O5-C6-C8-C9 113°; C6-C8-C9-F10 -63°, 2.2
- 3: C1-S2-C4-O5 -55°; S2-C4-O5-C6 176°; C4-O5-C6-S7 1°; O5-C6-C8-C9 100°; C6-C8-C9-F10 -179°, 3.9
- 4: C1-S2-C4-O5 180°; S2-C4-O5-C6 179°; C4-O5-C6-S7 4°; O5-C6-C8-C9 60°; C6-C8-C9-F10 -179°, 6.0
- 5: C1-S2-C4-O5 176°; S2-C4-O5-C6 176°; C4-O5-C6-S7 1°; O5-C6-C8-C9 -51°; C6-C8-C9-F10 -178°, 6.1

### O=C(Cc1ccccc1)OCO

- 1: O1-C2-C3-C4 98°; C2-C3-C4-C5 98°; O1-C2-O10-C11 -4°; C2-O10-C11-O12 69°; O10-C11-O12-H22 -73°; hydrogen bond O12-H···O1 2.21 Å, 0.0
- 2: O1-C2-C3-C4 -91°; C2-C3-C4-C5 79°; O1-C2-O10-C11 0°; C2-O10-C11-O12 67°; O10-C11-O12-H22 -73°; hydrogen bond O12-H···O1 2.21 Å, 0.8
- 3: O1-C2-C3-C4 -87°; C2-C3-C4-C5 72°; O1-C2-O10-C11 0°; C2-O10-C11-O12 67°; O10-C11-O12-H22 -73°; hydrogen bond O12-H···O1 2.21 Å, 0.9
- 4: O1-C2-C3-C4 -84°; C2-C3-C4-C5 84°; O1-C2-O10-C11 1°; C2-O10-C11-O12 68°; O10-C11-O12-H22 -73°; hydrogen bond O12-H···O1 2.22 Å, 0.9
- 5: O1-C2-C3-C4 1°; C2-C3-C4-C5 93°; O1-C2-O10-C11 -2°; C2-O10-C11-O12 67°; O10-C11-O12-H22 -74°; hydrogen bond O12-H···O1 2.20 Å, 2.6

### [N-]=[N+]=Nc1cccc(CC(=O)O)c1

- 1: N2-N3-C4-C5 -178°; C7-C8-C9-C10 -89°; C8-C9-C10-O11 101°; C9-C10-O12-H19 177°, 0.0
- 2: N2-N3-C4-C5 179°; C7-C8-C9-C10 70°; C8-C9-C10-O11 -94°; C9-C10-O12-H19 -177°, 0.1
- 3: N2-N3-C4-C5 -2°; C7-C8-C9-C10 104°; C8-C9-C10-O11 95°; C9-C10-O12-H19 177°, 0.5
- 4: N2-N3-C4-C5 180°; C7-C8-C9-C10 115°; C8-C9-C10-O11 10°; C9-C10-O12-H19 -179°, 0.6
- 5: N2-N3-C4-C5 180°; C7-C8-C9-C10 91°; C8-C9-C10-O11 -1°; C9-C10-O12-H19 180°, 1.3

### CSCC(=O)NCN

- 1: C1-S2-C3-C4 69°; S2-C3-C4-O5 -157°; C3-C4-N6-C7 177°; C4-N6-C7-N8 -69°; N6-C7-N8-H17 -57°, 0.0
- 2: C1-S2-C3-C4 -68°; S2-C3-C4-O5 152°; C3-C4-N6-C7 -180°; C4-N6-C7-N8 -68°; N6-C7-N8-H17 -58°, 0.1
- 3: C1-S2-C3-C4 70°; S2-C3-C4-O5 -161°; C3-C4-N6-C7 172°; C4-N6-C7-N8 -73°; N6-C7-N8-H17 73°, 6.4
- 4: C1-S2-C3-C4 70°; S2-C3-C4-O5 -160°; C3-C4-N6-C7 173°; C4-N6-C7-N8 -123°; N6-C7-N8-H17 77°, 9.1